# Computed conformers (gas phase, atoms numbered as in the SMILES, hydrogens last, machine-learned potential, ±0.004 eV)

## CS/C=N\C(=O)CC=O

{"conformer": "1", "shape": "C1-S2-C3-N4 -173°; C3-N4-C5-O6 -13°; N4-C5-C7-C8 -75°; C5-C7-C8-O9 -6°", "relative_energy_ev": 0.000}
{"conformer": "2", "shape": "C1-S2-C3-N4 -168°; C3-N4-C5-O6 -74°; N4-C5-C7-C8 -175°; C5-C7-C8-O9 132°", "relative_energy_ev": 0.033}
{"conformer": "3", "shape": "C1-S2-C3-N4 -169°; C3-N4-C5-O6 -78°; N4-C5-C7-C8 -146°; C5-C7-C8-O9 141°", "relative_energy_ev": 0.038}
{"conformer": "4", "shape": "C1-S2-C3-N4 -167°; C3-N4-C5-O6 -76°; N4-C5-C7-C8 158°; C5-C7-C8-O9 -145°", "relative_energy_ev": 0.048}

16
CS/C=N\C(=O)CC=O conformer 1, 0.000 eV
C -2.162 2.369 1.412
S -1.244 0.811 1.494
C -0.086 1.165 0.259
N 0.807 0.401 -0.262
C 0.864 -0.920 0.209
O 0.296 -1.317 1.205
C 1.707 -1.818 -0.655
C 0.995 -2.182 -1.935
O -0.145 -1.884 -2.184
H -2.849 2.364 2.254
H -1.491 3.219 1.512
H -2.731 2.440 0.489
H -0.139 2.186 -0.112
H 1.940 -2.740 -0.120
H 2.644 -1.323 -0.917
H 1.594 -2.771 -2.650

16
CS/C=N\C(=O)CC=O conformer 2, 0.033 eV
C 0.320 0.681 -3.253
S -0.432 -0.022 -1.771
C -0.176 1.315 -0.674
N -0.329 1.287 0.586
C -0.740 0.100 1.216
O -1.872 -0.316 1.162
C 0.355 -0.544 2.034
C -0.065 -1.873 2.605
O 0.621 -2.863 2.529
H 1.391 0.803 -3.129
H -0.149 1.629 -3.503
H 0.131 -0.027 -4.055
H 0.134 2.246 -1.144
H 0.596 0.138 2.854
H 1.255 -0.661 1.431
H -1.041 -1.892 3.112

16
CS/C=N\C(=O)CC=O conformer 3, 0.038 eV
C -0.813 -0.098 -3.126
S -0.649 0.589 -1.466
C 0.985 0.075 -1.113
N 1.551 0.130 0.021
C 0.868 0.642 1.134
O 0.708 1.824 1.322
C 0.441 -0.412 2.132
C -0.877 -0.058 2.780
O -1.721 -0.883 3.029
H -0.070 0.333 -3.792
H -1.804 0.181 -3.474
H -0.733 -1.181 -3.109
H 1.542 -0.318 -1.960
H 0.388 -1.403 1.690
H 1.205 -0.428 2.916
H -1.021 1.006 3.016

16
CS/C=N\C(=O)CC=O conformer 4, 0.048 eV
C -2.863 -1.652 0.779
S -1.092 -1.482 0.473
C -0.840 0.085 1.212
N 0.195 0.810 1.091
C 1.275 0.376 0.305
O 2.051 -0.474 0.670
C 1.398 1.119 -1.005
C 2.785 1.052 -1.597
O 3.269 1.968 -2.214
H -3.073 -1.584 1.843
H -3.138 -2.643 0.429
H -3.429 -0.908 0.227
H -1.658 0.439 1.834
H 0.709 0.630 -1.703
H 1.080 2.154 -0.906
H 3.331 0.111 -1.439

## CS/C=N/C(=O)CS

{"conformer": "1", "shape": "C1-S2-C3-N4 -2°; C3-N4-C5-O6 -31°; N4-C5-C7-S8 -66°; C5-C7-S8-H15 65°", "relative_energy_ev": 0.000}
{"conformer": "2", "shape": "C1-S2-C3-N4 -2°; C3-N4-C5-O6 -30°; N4-C5-C7-S8 -171°; C5-C7-S8-H15 -17°", "relative_energy_ev": 0.013}
{"conformer": "3", "shape": "C1-S2-C3-N4 3°; C3-N4-C5-O6 26°; N4-C5-C7-S8 -84°; C5-C7-S8-H15 -62°", "relative_energy_ev": 0.021}
{"conformer": "4", "shape": "C1-S2-C3-N4 2°; C3-N4-C5-O6 35°; N4-C5-C7-S8 46°; C5-C7-S8-H15 153°", "relative_energy_ev": 0.079}
{"conformer": "5", "shape": "C1-S2-C3-N4 179°; C3-N4-C5-O6 -31°; N4-C5-C7-S8 -63°; C5-C7-S8-H15 65°", "relative_energy_ev": 0.122}

15
CS/C=N/C(=O)CS conformer 1, 0.000 eV
C 2.053 -1.310 1.239
S 1.825 0.320 1.960
C 0.371 0.807 1.188
N -0.247 0.101 0.317
C -1.472 0.656 -0.131
O -2.189 1.354 0.548
C -1.821 0.241 -1.535
S -0.631 0.906 -2.733
H 2.200 -1.224 0.167
H 1.184 -1.928 1.441
H 2.937 -1.730 1.710
H 0.010 1.785 1.509
H -2.790 0.655 -1.796
H -1.848 -0.844 -1.608
H 0.417 0.211 -2.277

15
CS/C=N/C(=O)CS conformer 2, 0.013 eV
C 2.419 -0.321 -1.701
S 1.851 1.384 -1.687
C 0.544 1.269 -0.580
N 0.172 0.175 -0.028
C -0.890 0.318 0.900
O -1.086 1.312 1.557
C -1.687 -0.958 1.021
S -3.199 -0.797 1.992
H 2.760 -0.606 -0.711
H 1.610 -0.975 -2.012
H 3.240 -0.365 -2.412
H 0.048 2.220 -0.384
H -1.019 -1.703 1.455
H -1.937 -1.304 0.018
H -2.827 0.351 2.572

15
CS/C=N/C(=O)CS conformer 3, 0.021 eV
C -2.698 -0.047 0.965
S -1.861 -1.525 1.553
C -0.303 -1.293 0.871
N 0.029 -0.254 0.199
C 1.345 -0.295 -0.325
O 1.953 -1.311 -0.576
C 1.910 1.068 -0.619
S 1.365 1.607 -2.264
H -2.687 -0.026 -0.120
H -2.201 0.838 1.351
H -3.717 -0.105 1.336
H 0.388 -2.116 1.056
H 2.994 1.038 -0.572
H 1.516 1.806 0.075
H 1.967 0.614 -2.930

15
CS/C=N/C(=O)CS conformer 4, 0.079 eV
C -1.643 -1.703 1.549
S -1.532 -0.103 2.358
C -0.308 0.636 1.407
N 0.248 0.071 0.402
C 1.268 0.826 -0.218
O 2.034 1.551 0.373
C 1.366 0.577 -1.702
S -0.297 0.608 -2.447
H -0.700 -2.232 1.641
H -1.883 -1.566 0.499
H -2.435 -2.248 2.055
H -0.045 1.644 1.731
H 1.817 -0.404 -1.853
H 1.995 1.344 -2.138
H 0.116 0.997 -3.657

## CS/C=N\C(=O)CS

{"conformer": "1", "shape": "C1-S2-C3-N4 -177°; C3-N4-C5-O6 -5°; N4-C5-C7-S8 -67°; C5-C7-S8-H15 62°", "relative_energy_ev": 0.000}
{"conformer": "2", "shape": "C1-S2-C3-N4 -170°; C3-N4-C5-O6 -76°; N4-C5-C7-S8 178°; C5-C7-S8-H15 0°", "relative_energy_ev": 0.077}
{"conformer": "3", "shape": "C1-S2-C3-N4 -172°; C3-N4-C5-O6 -83°; N4-C5-C7-S8 -173°; C5-C7-S8-H15 -20°", "relative_energy_ev": 0.078}

15
CS/C=N\C(=O)CS conformer 1, 0.000 eV
C 0.353 -3.037 -1.202
S 0.861 -1.707 -0.082
C -0.486 -0.657 -0.359
N -0.712 0.519 0.109
C 0.254 1.054 0.982
O 1.221 0.439 1.383
C -0.032 2.476 1.375
S 0.137 3.577 -0.058
H -0.636 -3.406 -0.943
H 0.379 -2.709 -2.237
H 1.073 -3.840 -1.067
H -1.235 -1.075 -1.027
H -1.035 2.559 1.786
H 0.701 2.801 2.107
H -0.842 3.006 -0.769

15
CS/C=N\C(=O)CS conformer 2, 0.077 eV
C -1.530 -1.252 2.397
S -0.106 -0.743 1.412
C -0.786 0.681 0.660
N -0.265 1.344 -0.289
C 0.973 0.948 -0.824
O 2.019 1.145 -0.260
C 0.824 0.332 -2.199
S 2.393 -0.147 -2.953
H -1.860 -0.436 3.034
H -2.341 -1.600 1.766
H -1.188 -2.071 3.025
H -1.738 1.012 1.069
H 0.174 -0.539 -2.094
H 0.303 1.052 -2.828
H 3.129 0.274 -1.916

15
CS/C=N\C(=O)CS conformer 3, 0.078 eV
C 0.793 2.567 -1.541
S 0.232 0.871 -1.286
C -0.572 1.069 0.255
N -1.031 0.132 0.976
C -0.911 -1.205 0.560
O -1.682 -1.719 -0.211
C 0.204 -1.930 1.285
S 0.534 -3.581 0.637
H 1.244 2.591 -2.530
H -0.050 3.252 -1.522
H 1.536 2.850 -0.802
H -0.679 2.096 0.596
H 1.111 -1.330 1.205
H -0.069 -1.967 2.340
H -0.660 -3.696 0.040

## CS/C=N/C(=O)CS(C)(=O)=O

{"conformer": "1", "shape": "C1-S2-C3-N4 -2°; C3-N4-C5-O6 -51°; N4-C5-C7-S8 -103°; C5-C7-S8-C9 -73°", "relative_energy_ev": 0.000}
{"conformer": "2", "shape": "C1-S2-C3-N4 -4°; C3-N4-C5-O6 -42°; N4-C5-C7-S8 -64°; C5-C7-S8-C9 85°", "relative_energy_ev": 0.061}
{"conformer": "3", "shape": "C1-S2-C3-N4 0°; C3-N4-C5-O6 49°; N4-C5-C7-S8 58°; C5-C7-S8-C9 156°", "relative_energy_ev": 0.108}
{"conformer": "4", "shape": "C1-S2-C3-N4 176°; C3-N4-C5-O6 -64°; N4-C5-C7-S8 -102°; C5-C7-S8-C9 -74°", "relative_energy_ev": 0.120}

## CS/C=N\C(=O)CS(C)(=O)=O

{"conformer": "1", "shape": "C1-S2-C3-N4 -163°; C3-N4-C5-O6 -36°; N4-C5-C7-S8 -98°; C5-C7-S8-C9 -71°", "relative_energy_ev": 0.000}
{"conformer": "2", "shape": "C1-S2-C3-N4 162°; C3-N4-C5-O6 42°; N4-C5-C7-S8 95°; C5-C7-S8-C9 69°", "relative_energy_ev": 0.001}
{"conformer": "3", "shape": "C1-S2-C3-N4 -160°; C3-N4-C5-O6 -47°; N4-C5-C7-S8 -93°; C5-C7-S8-C9 -67°", "relative_energy_ev": 0.001}

## CS/C=N/C(=O)C[S@](C)=O

{"conformer": "1", "shape": "C1-S2-C3-N4 2°; C3-N4-C5-O6 62°; N4-C5-C7-S8 98°; C5-C7-S8-C9 74°", "relative_energy_ev": 0.000}
{"conformer": "2", "shape": "C1-S2-C3-N4 2°; C3-N4-C5-O6 30°; N4-C5-C7-S8 -87°; C5-C7-S8-C9 -76°", "relative_energy_ev": 0.043}
{"conformer": "3", "shape": "C1-S2-C3-N4 -1°; C3-N4-C5-O6 -28°; N4-C5-C7-S8 -163°; C5-C7-S8-C9 -75°", "relative_energy_ev": 0.064}
{"conformer": "4", "shape": "C1-S2-C3-N4 -4°; C3-N4-C5-O6 -50°; N4-C5-C7-S8 -71°; C5-C7-S8-C9 88°", "relative_energy_ev": 0.076}

19
CS/C=N/C(=O)C[S@](C)=O conformer 1, 0.000 eV
C 3.134 1.009 1.903
S 1.793 0.230 2.809
C 0.555 0.265 1.610
N 0.731 0.709 0.426
C -0.384 0.753 -0.414
O -1.368 1.424 -0.195
C -0.250 -0.097 -1.655
S -1.109 -1.683 -1.358
C -2.786 -1.062 -1.478
O -0.885 -2.021 0.070
H 3.369 0.427 1.017
H 3.986 1.032 2.576
H 2.854 2.017 1.615
H -0.391 -0.155 1.947
H 0.789 -0.346 -1.855
H -0.712 0.381 -2.516
H -2.978 -0.749 -2.503
H -3.428 -1.900 -1.216
H -2.919 -0.235 -0.784

19
CS/C=N/C(=O)C[S@](C)=O conformer 2, 0.043 eV
C 1.736 -2.734 -1.721
S 0.454 -2.304 -2.905
C -0.252 -0.951 -2.125
N 0.170 -0.470 -1.014
C -0.599 0.598 -0.501
O -1.789 0.735 -0.689
C 0.188 1.506 0.401
S 0.161 0.887 2.122
C -1.518 1.407 2.481
O 1.055 1.786 2.884
H 1.289 -2.982 -0.764
H 2.255 -3.594 -2.133
H 2.419 -1.899 -1.599
H -1.099 -0.523 -2.662
H -0.220 2.514 0.406
H 1.244 1.502 0.141
H -1.552 2.493 2.420
H -2.204 0.953 1.767
H -1.739 1.078 3.492

19
CS/C=N/C(=O)C[S@](C)=O conformer 3, 0.064 eV
C 3.218 -0.279 -2.206
S 3.783 -0.268 -0.500
C 2.286 -0.155 0.326
N 1.150 -0.073 -0.263
C 0.039 -0.047 0.612
O 0.019 -0.563 1.708
C -1.149 0.651 0.008
S -2.416 1.138 1.210
C -3.094 -0.498 1.489
O -3.423 1.884 0.417
H 2.660 0.628 -2.413
H 4.111 -0.326 -2.823
H 2.588 -1.145 -2.384
H 2.381 -0.152 1.413
H -1.613 0.020 -0.754
H -0.837 1.574 -0.480
H -3.452 -0.886 0.537
H -2.325 -1.130 1.926
H -3.927 -0.373 2.177

19
CS/C=N/C(=O)C[S@](C)=O conformer 4, 0.076 eV
C 1.468 2.570 0.640
S -0.310 2.829 0.678
C -0.851 1.214 0.932
N -0.069 0.204 0.976
C -0.700 -1.020 1.272
O -1.456 -1.179 2.197
C -0.315 -2.151 0.348
S -1.039 -1.870 -1.311
C 0.298 -0.897 -2.015
O -2.187 -0.951 -1.118
H 1.738 1.935 -0.198
H 1.918 3.552 0.525
H 1.795 2.109 1.567
H -1.933 1.124 1.032
H -0.750 -3.073 0.723
H 0.765 -2.244 0.250
H -0.052 -0.580 -2.995
H 0.504 -0.039 -1.381
H 1.177 -1.532 -2.121